Calculated bond dissociation enthalpy by substituent (gas phase, 298.15 K, ±2 kJ/mol):

substituent	molecule	product	bond dissociation enthalpy (kJ/mol)
carbamoyl	NC(=O)c1ccc(C(N)=O)nc1	NC(=O)c1c[c]c(C(N)=O)nc1 + [H]	485
H	NC(=O)c1ccccn1 (2-carbamoylpyridine)	NC(=O)c1[c]cccn1 + [H]	484
cyano	N#Cc1ccc(C(N)=O)nc1	N#Cc1c[c]c(C(N)=O)nc1 + [H]	487
vinyl	C=Cc1ccc(C(N)=O)nc1	C=Cc1c[c]c(C(N)=O)nc1 + [H]	483
methylsulfonyl	CS(=O)(=O)c1ccc(C(N)=O)nc1	CS(=O)(=O)c1c[c]c(C(N)=O)nc1 + [H]	486

substituent	molecule	product	bond dissociation enthalpy (kJ/mol)
methylthio	CSc1cccc(S(=O)(=O)NCS)c1	CSc1cc[c]c(S(=O)(=O)NCS)c1 + [H]	481
vinyl	C=Cc1cccc(S(=O)(=O)NCS)c1	C=Cc1cc[c]c(S(=O)(=O)NCS)c1 + [H]	480
cyano	N#Cc1cccc(S(=O)(=O)NCS)c1	N#Cc1cc[c]c(S(=O)(=O)NCS)c1 + [H]	480
nitro	O=[N+]([O-])c1cccc(S(=O)(=O)NCS)c1	O=[N+]([O-])c1cc[c]c(S(=O)(=O)NCS)c1 + [H]	482
hydroxymethyl	O=S(=O)(NCS)c1cccc(CO)c1	O=S(=O)(NCS)c1[c]ccc(CO)c1 + [H]	480

substituent	molecule	product	bond dissociation enthalpy (kJ/mol)
acetamido	CC(=O)Nc1cccc(CCC2CC2)c1	[CH2]c1cccc(NC(C)=O)c1 + [CH2]C1CC1	315
aminomethyl	NCc1cccc(CCC2CC2)c1	[CH2]c1cccc(CN)c1 + [CH2]C1CC1	313
acetyl	CC(=O)c1cccc(CCC2CC2)c1	[CH2]c1cccc(C(C)=O)c1 + [CH2]C1CC1	315
cyano	N#Cc1cccc(CCC2CC2)c1	[CH2]c1cccc(C#N)c1 + [CH2]C1CC1	316
chloro	Clc1cccc(CCC2CC2)c1	[CH2]c1cccc(Cl)c1 + [CH2]C1CC1	314